## Conformers, calculated (isolated molecules, atoms numbered as in the SMILES, hydrogens last, ±0.004 eV)

### O=C[C@@H]1CCC[C@H](c2ccccc2)N1

{"conformer": "1", "shape": "O1-C2-C3-C4 136°; C6-C7-C8-C9 102°; C2 on C3 equatorial; C8 on C7 equatorial", "delta_e_ev": 0.000}
{"conformer": "2", "shape": "O1-C2-C3-C4 -99°; C6-C7-C8-C9 93°; C2 on C3 equatorial; C8 on C7 equatorial", "delta_e_ev": 0.029}
{"conformer": "3", "shape": "O1-C2-C3-C4 -11°; C6-C7-C8-C9 126°; C2 on C3 equatorial; C8 on C7 equatorial", "delta_e_ev": 0.123}
{"conformer": "4", "shape": "O1-C2-C3-C4 127°; C6-C7-C8-C9 -63°", "delta_e_ev": 0.269}

### O=[N+]([O-])[C@@H]1CCC[C@@H](C(F)(F)F)N1

{"conformer": "1", "shape": "O1-N2-C4-C5 -51°; C7-C8-C9-F10 176°; N2 on C4 axial; C9 on C8 equatorial", "delta_e_ev": 0.000}
{"conformer": "2", "shape": "O1-N2-C4-C5 158°; C7-C8-C9-F10 -60°; N2 on C4 equatorial; C9 on C8 axial", "delta_e_ev": 0.204}
{"conformer": "3", "shape": "O1-N2-C4-C5 -57°; C7-C8-C9-F10 180°", "delta_e_ev": 0.250}

### O=[N+]([O-])[C@@H]1CCC[C@H](C(F)(F)F)N1

{"conformer": "1", "shape": "O1-N2-C4-C5 164°; C7-C8-C9-F10 64°; N2 on C4 equatorial; C9 on C8 equatorial", "delta_e_ev": 0.000}
{"conformer": "2", "shape": "O1-N2-C4-C5 -74°; C7-C8-C9-F10 -69°; hydrogen bond N13-H···O3 2.05 Å", "delta_e_ev": 0.218}
{"conformer": "3", "shape": "O1-N2-C4-C5 5°; C7-C8-C9-F10 -60°", "delta_e_ev": 0.219}
{"conformer": "4", "shape": "O1-N2-C4-C5 -78°; C7-C8-C9-F10 -60°; hydrogen bond N13-H···O3 2.09 Å", "delta_e_ev": 0.292}

### O=[N+]([O-])[C@@H]1CCC[C@H](CO)N1

{"conformer": "1", "shape": "O1-N2-C4-C5 85°; C7-C8-C9-O10 177°; C8-C9-O10-H22 42°; N2 on C4 equatorial; C9 on C8 equatorial; hydrogen bond O10-H···N11 2.28 Å", "delta_e_ev": 0.000}
{"conformer": "2", "shape": "O1-N2-C4-C5 -17°; C7-C8-C9-O10 177°; C8-C9-O10-H22 166°; N2 on C4 equatorial; C9 on C8 equatorial", "delta_e_ev": 0.016}
{"conformer": "3", "shape": "O1-N2-C4-C5 -17°; C7-C8-C9-O10 -179°; C8-C9-O10-H22 99°; N2 on C4 equatorial; C9 on C8 equatorial", "delta_e_ev": 0.036}
{"conformer": "4", "shape": "O1-N2-C4-C5 85°; C7-C8-C9-O10 58°; C8-C9-O10-H22 173°; N2 on C4 equatorial; C9 on C8 equatorial", "delta_e_ev": 0.089}
{"conformer": "5", "shape": "O1-N2-C4-C5 166°; C7-C8-C9-O10 63°; C8-C9-O10-H22 72°; N2 on C4 equatorial; C9 on C8 equatorial", "delta_e_ev": 0.093}

### O=[N+]([O-])[C@@H]1CCC[C@@H](Cl)N1

{"conformer": "1", "shape": "O1-N2-C4-C5 -52°; N2 on C4 axial; Cl9 on C8 equatorial", "delta_e_ev": 0.000}
{"conformer": "2", "shape": "O1-N2-C4-C5 -79°", "delta_e_ev": 0.122}
{"conformer": "3", "shape": "O1-N2-C4-C5 89°; N2 on C4 equatorial; Cl9 on C8 axial", "delta_e_ev": 0.176}
{"conformer": "4", "shape": "O1-N2-C4-C5 97°; N2 on C4 axial; Cl9 on C8 equatorial", "delta_e_ev": 0.225}
{"conformer": "5", "shape": "O1-N2-C4-C5 117°", "delta_e_ev": 0.260}

### O=[N+]([O-])[C@@H]1CCC[C@H](Cl)N1

{"conformer": "1", "shape": "O1-N2-C4-C5 -7°; N2 on C4 axial; Cl9 on C8 axial", "delta_e_ev": 0.000}
{"conformer": "2", "shape": "O1-N2-C4-C5 -30°", "delta_e_ev": 0.179}
{"conformer": "3", "shape": "O1-N2-C4-C5 -18°; N2 on C4 equatorial; Cl9 on C8 equatorial", "delta_e_ev": 0.243}
{"conformer": "4", "shape": "O1-N2-C4-C5 6°", "delta_e_ev": 0.468}